Calculated positions (Å) and forces (eV/Å, ±0.009), a distorted molecule. Atoms in the order of the SMILES, hydrogens last

C#CC=C=Cc1ccccc1:

Energy above the relaxed shape: 1.067 eV

atom,x (Å),y (Å),z (Å),Fx (eV/Å),Fy (eV/Å),Fz (eV/Å)
C1,-2.861,3.784,0.436,0.022,-0.124,0.026
C2,-2.767,2.592,0.603,-0.310,0.574,-0.136
C3,-2.693,1.178,0.784,-9.154,5.006,-2.417
C4,-1.687,0.615,1.054,14.354,-8.183,3.729
C5,-0.467,-0.085,1.367,-3.987,2.287,-1.145
C6,0.483,-0.611,0.374,-0.464,0.260,0.114
C7,1.595,-1.332,0.811,0.042,-0.024,0.040
C8,2.513,-1.840,-0.102,-0.040,0.029,0.024
C9,2.328,-1.630,-1.463,0.047,-0.029,-0.019
C10,1.221,-0.911,-1.907,-0.046,0.027,0.018
C11,0.305,-0.404,-0.997,0.051,-0.026,-0.056
H12,-2.929,4.833,0.295,0.006,0.010,0.000
H13,-3.608,0.609,0.665,-0.307,0.074,-0.082
H14,-0.219,-0.240,2.412,-0.210,0.120,-0.071
H15,1.739,-1.494,1.871,0.007,-0.004,-0.001
H16,3.370,-2.396,0.251,0.005,-0.005,-0.001
H17,3.042,-2.022,-2.174,-0.009,0.002,0.000
H18,1.074,-0.742,-2.964,0.003,-0.001,-0.018
H19,-0.550,0.160,-1.343,-0.011,0.007,-0.006